**Enthalpies of homolysis, calculated (gas phase, 298.15 K, from a machine-learned potential, ±0.02 eV)**

CS(=O)(=O)C1CCCCCCS1:

bond: radicals formed | enthalpy of homolysis (eV)
C-H: [CH2]S(=O)(=O)C1CCCCCCS1 + hydrogen atom, [H] | 4.473
C-H: CS(=O)(=O)C1CCCC[CH]CS1 + hydrogen atom, [H] | 4.174
C-H: CS(=O)(=O)C1CC[CH]CCCS1 + hydrogen atom, [H] | 4.156
C-H: CS(=O)(=O)C1[CH]CCCCCS1 + hydrogen atom, [H] | 4.138
C-H: CS(=O)(=O)C1CCC[CH]CCS1 + hydrogen atom, [H] | 4.120
C-H: CS(=O)(=O)C1CCCCC[CH]S1 + hydrogen atom, [H] | 4.085
C-H: CS(=O)(=O)C1C[CH]CCCCS1 + hydrogen atom, [H] | 4.085
C-H: CS(=O)(=O)[C]1CCCCCCS1 + hydrogen atom, [H] | 3.822
C-S: methyl radical, [CH3] + O=[S](=O)C1CCCCCCS1 | 3.087
C-S: C[S](=O)=O + [CH]1CCCCCCS1 | 2.838

CS(=O)(=O)C1CCCN1:

C-H: [CH2]S(=O)(=O)C1CCCN1 + hydrogen atom, [H] | 4.534
C-H: CS(=O)(=O)C1C[CH]CN1 + hydrogen atom, [H] | 4.259
C-H: CS(=O)(=O)C1[CH]CCN1 + hydrogen atom, [H] | 4.217
N-H: CS(=O)(=O)C1CCC[N]1 + hydrogen atom, [H] | 4.036
C-H: CS(=O)(=O)C1CC[CH]N1 + hydrogen atom, [H] | 3.959
C-H: CS(=O)(=O)[C]1CCCN1 + hydrogen atom, [H] | 3.799
C-S: C[S](=O)=O + [CH]1CCCN1 | 2.861
C-S: methyl radical, [CH3] + O=[S](=O)C1CCCN1 | 2.809